**Reaction energies (calculated, isolated molecules, 298.15 K, ±0.03 eV)**

reaction	ΔH (eV)	Gibbs energy of reaction (eV)
NN(CC(F)F)c1ccc(C#Cc2ccc(CO)cn2)cc1 + C (methane) -> CO (methanol) + Cc1ccc(C#Cc2ccc(N(N)CC(F)F)cc2)nc1	0.196	0.086
NN(CC(F)F)c1ccc(C#Cc2ccc(CO)cn2)cc1 + ClCl (chlorine) -> NN(CC(F)(F)Cl)c1ccc(C#Cc2ccc(CO)cn2)cc1 + Cl (hydrogen chloride)	-1.275	-1.226
NN(CC(F)F)c1ccc(C#Cc2ccc(CO)cn2)cc1 + ClCl (chlorine) -> NN(c1ccc(C#Cc2ccc(CO)cn2)cc1)C(Cl)C(F)F + Cl (hydrogen chloride)	-1.348	-1.310
NN(CC(F)F)c1ccc(C#Cc2ccc(CO)cn2)cc1 + ClCl (chlorine) -> NN(CC(F)F)c1ccc(C#Cc2ccc(CO)c(Cl)n2)cc1 + Cl (hydrogen chloride)	-1.322	-1.289
CSCC(=O)N(C)C[N+](=O)[O-] + ClCl (chlorine) -> CSC(Cl)C(=O)N(C)C[N+](=O)[O-] + Cl (hydrogen chloride)	-1.036	-1.013
CSCC(=O)N(C)C[N+](=O)[O-] + OO (hydrogen peroxide) -> CN(C[N+](=O)[O-])C(=O)CS(C)=O + O (water)	-2.290	-2.235
CSCC(=O)N(C)C[N+](=O)[O-] + C (methane) -> CCSC + CN(C=O)C[N+](=O)[O-]	0.346	0.215
CSCC(=O)N(C)C[N+](=O)[O-] + O (water) -> CNC[N+](=O)[O-] + CSCC(=O)O	0.173	0.072
CC(=O)Oc1cc(Cl)no1 + ClCl (chlorine) -> CC(=O)Oc1onc(Cl)c1Cl + Cl (hydrogen chloride)	-0.957	-0.942
CC(=O)Oc1cc(Cl)no1 + O (water) -> CC(=O)O (acetic acid) + Oc1cc(Cl)no1	-0.179	-0.235
CC(=O)Oc1cc(Cl)no1 + O[N+](=O)[O-] (nitric acid) -> CC(=O)Oc1onc(Cl)c1[N+](=O)[O-] + O (water)	-0.863	-0.787
CC(=O)Oc1cc(Cl)no1 + ClCl (chlorine) -> O=C(CCl)Oc1cc(Cl)no1 + Cl (hydrogen chloride)	-0.932	-0.898
O=C(O)c1ccncn1 + O[N+](=O)[O-] (nitric acid) -> O=C(O)c1cc([N+](=O)[O-])ncn1 + O (water)	-1.037	-0.983
O=C(O)c1ccncn1 + O[N+](=O)[O-] (nitric acid) -> O=C(O)c1ncncc1[N+](=O)[O-] + O (water)	-0.736	-0.686
O=C(O)c1ccncn1 + ClCl (chlorine) -> O=C(O)c1ncncc1Cl + Cl (hydrogen chloride)	-0.986	-0.968